Bond strengths of C1CSC2CCC2C1 (computed, gas phase, 298.15 K, from a machine-learned potential, ±1.9 kJ/mol)

| bond | radicals formed | bond dissociation enthalpy (kJ/mol) |
| --- | --- | --- |
| C-H | [CH]1CSC2CCC2C1 + [H] (hydrogen atom) | 410.6 |
| C-H | [CH]1CCC2CCC2S1 + [H] (hydrogen atom) | 387.2 |
| C-H | C1CS[C]2CCC2C1 + [H] (hydrogen atom) | 392.3 |
| C-H | [CH]1CC2CCCSC12 + [H] (hydrogen atom) | 423.0 |
| C-H | [CH]1CC2SCCCC12 + [H] (hydrogen atom) | 426.0 |
| C-H | C1CSC2CC[C]2C1 + [H] (hydrogen atom) | 404.3 |
| C-H | [CH]1CCSC2CCC12 + [H] (hydrogen atom) | 407.0 |